**Conformers (calculated, gas phase, atoms numbered as in the SMILES, hydrogens last, ±0.4 kJ/mol)**

N#Cc1cccc(OCO)c1

conformer: shape | relative energy (kJ/mol)
1: C6-C7-O8-C9 170°; C7-O8-C9-O10 73°; O8-C9-O10-H17 66° | 0.0
2: C6-C7-O8-C9 -11°; C7-O8-C9-O10 74°; O8-C9-O10-H17 66° | 0.2
3: C6-C7-O8-C9 -174°; C7-O8-C9-O10 74°; O8-C9-O10-H17 -74° | 8.2
4: C6-C7-O8-C9 179°; C7-O8-C9-O10 179°; O8-C9-O10-H17 67° | 9.7
5: C6-C7-O8-C9 -2°; C7-O8-C9-O10 179°; O8-C9-O10-H17 65° | 10.9

N#Cc1cccc(OC[N+](=O)[O-])c1

1: C6-C7-O8-C9 -7°; C7-O8-C9-N10 77°; O8-C9-N10-O11 -174° | 0.0
2: C6-C7-O8-C9 177°; C7-O8-C9-N10 76°; O8-C9-N10-O11 6° | 0.4
3: C6-C7-O8-C9 57°; C7-O8-C9-N10 80°; O8-C9-N10-O11 -4° | 5.3
4: C6-C7-O8-C9 180°; C7-O8-C9-N10 -179°; O8-C9-N10-O11 89° | 18.9
5: C6-C7-O8-C9 -1°; C7-O8-C9-N10 180°; O8-C9-N10-O11 91° | 20.6

NC(=O)COc1cccc(CO)c1

1: H14-N1-C2-O3 176°; N1-C2-C4-O5 18°; C2-C4-O5-C6 79°; C4-O5-C6-C7 174°; C9-C10-C11-O12 -133° | 0.0
2: H14-N1-C2-O3 -2°; N1-C2-C4-O5 0°; C2-C4-O5-C6 179°; C4-O5-C6-C7 -179°; C9-C10-C11-O12 -157° | 1.9
3: H14-N1-C2-O3 5°; N1-C2-C4-O5 21°; C2-C4-O5-C6 79°; C4-O5-C6-C7 -7°; C9-C10-C11-O12 -166° | 2.2
4: H14-N1-C2-O3 7°; N1-C2-C4-O5 23°; C2-C4-O5-C6 77°; C4-O5-C6-C7 174°; C9-C10-C11-O12 6° | 2.5
5: H14-N1-C2-O3 7°; N1-C2-C4-O5 21°; C2-C4-O5-C6 77°; C4-O5-C6-C7 -6°; C9-C10-C11-O12 -34° | 3.7

NC(=O)COc1cccc(Cc2ccccc2)c1

1: H19-N1-C2-O3 -169°; N1-C2-C4-O5 -24°; C2-C4-O5-C6 -72°; C4-O5-C6-C7 -174°; C9-C10-C11-C12 -115° | 0.0
2: H19-N1-C2-O3 0°; N1-C2-C4-O5 0°; C2-C4-O5-C6 -180°; C4-O5-C6-C7 -179°; C9-C10-C11-C12 121° | 3.1